## Computed reaction enthalpies from bond strengths (isolated molecules, 298.15 K, bond dissociation enthalpies in kJ/mol, ±2 kJ/mol)

CCc1cccc(CO)c1 + ClCl → OCc1cccc(CCl)c1 + CCl: ΔH -83.0 kJ/mol
  broken: C-C in CCc1cccc(CO)c1 324.8, Cl-Cl in ClCl 242.0
  formed: C-Cl in OCc1cccc(CCl)c1 300.1, C-Cl in CCl 349.7